Enthalpies of homolysis, calculated (gas phase, 298.15 K, some bonds left out, ±0.5 kcal/mol)

**ClC1CCC2CCC12**

bond	radicals formed	enthalpy of homolysis (kcal/mol)
C-H	ClC1CC[C]2CCC21 + [H]	102.8
C-H	ClC1CCC2CC[C]12 + [H]	102.4
C-H	ClC1CCC2[CH]CC12 + [H]	99.1
C-H	ClC1CCC2C[CH]C12 + [H]	98.9
C-H	ClC1C[CH]C2CCC12 + [H]	98.3
C-H	ClC1[CH]CC2CCC12 + [H]	98.0
C-H	Cl[C]1CCC2CCC12 + [H]	95.7
C-Cl	[Cl] + [CH]1CCC2CCC12	84.8

**O=C(O)n1cnnn1**

bond	radicals formed	enthalpy of homolysis (kcal/mol)
C-H	O=C(O)n1[c]nnn1 + [H]	123.1
O-H	[O]C(=O)n1cnnn1 + [H]	114.6
C-O	O=[C]n1cnnn1 + [OH]	112.9
C-N	O=[C]O + C1=NN=N[N]1	99.4

**NC(=O)c1nnns1**

bond	radicals formed	enthalpy of homolysis (kcal/mol)
C-N	[NH2] + O=[C]c1nnns1	106.1
C-C	N[C]=O + [c]1nnns1	104.3

**c1coc(N2CC2)c1**

bond	radicals formed	enthalpy of homolysis (kcal/mol)
C-H	[c]1ccoc1N1CC1 + [H]	120.9
C-H	[c]1coc(N2CC2)c1 + [H]	119.6
C-H	[c]1ccc(N2CC2)o1 + [H]	119.3
C-H	[CH]1CN1c1ccco1 + [H]	104.8
C-N	[c]1ccco1 + C1C[N]1	101.4

**SC1C=CC=C1**

bond	radicals formed	enthalpy of homolysis (kcal/mol)
C-H	SC1[C]=CC=C1 + [H]	117.3
C-H	SC1C=[C]C=C1 + [H]	115.5
S-H	[S]C1C=CC=C1 + [H]	86.6
C-H	S[C]1C=CC=C1 + [H]	74.5
C-S	[SH] + [CH]1C=CC=C1	56.0

**O=CCNS(=O)(=O)CO**

bond	radicals formed	enthalpy of homolysis (kcal/mol)
O-H	[O]CS(=O)(=O)NCC=O + [H]	108.6
N-H	O=CC[N]S(=O)(=O)CO + [H]	106.2
C-O	[CH2]S(=O)(=O)NCC=O + [OH]	96.7
C-H	O=CCNS(=O)(=O)[CH]O + [H]	94.6
C-H	O=[C]CNS(=O)(=O)CO + [H]	91.7
C-N	[CH2]C=O + [NH]S(=O)(=O)CO	83.6
C-H	O=C[CH]NS(=O)(=O)CO + [H]	82.1
C-C	[CH]=O + [CH2]NS(=O)(=O)CO	78.9
N-S	[NH]CC=O + O=[S](=O)CO	75.0
C-S	O=CCN[S](=O)=O + [CH2]O	71.9

**C[N+]([O-])=CP(C)C**

bond	radicals formed	enthalpy of homolysis (kcal/mol)
C-H	C[N+]([O-])=[C]P(C)C + [H]	107.4
C-H	[CH2]P(C)C=[N+](C)[O-] + [H]	98.5
C-H	[CH2][N+]([O-])=CP(C)C + [H]	93.6
C-P	[CH]=[N+](C)[O-] + C[P]C	90.3
C-P	C[P]C=[N+](C)[O-] + [CH3]	66.1